Computed positions (Å), a molecule relaxed and distorted. Atoms in the order of the SMILES, hydrogens last

**C#CCC[C@H](CO)CC=C**

Relaxed:
24
positions
C 0.912 -2.045 3.157
C 0.007 -1.332 2.802
C -1.075 -0.466 2.333
C -1.262 -0.516 0.814
C -0.002 -0.218 0.005
C 0.608 1.133 0.356
O -0.277 2.219 0.106
C -0.329 -0.319 -1.490
C 0.845 -0.040 -2.375
C 0.876 0.906 -3.312
H 1.705 -2.672 3.481
H -2.003 -0.766 2.820
H -0.875 0.557 2.653
H -1.628 -1.506 0.535
H -2.034 0.206 0.546
H 0.753 -0.972 0.247
H 1.542 1.270 -0.194
H 0.848 1.174 1.417
H -0.261 2.396 -0.836
H -0.703 -1.327 -1.689
H -1.142 0.368 -1.734
H 1.726 -0.655 -2.218
H 0.014 1.535 -3.501
H 1.751 1.069 -3.924

3.734 eV higher:
24
positions
C 0.954 -2.082 3.288
C 0.199 -1.301 2.858
C -1.036 -0.388 2.429
C -1.243 -0.451 0.864
C -0.050 -0.290 -0.077
C 0.467 1.097 0.400
O -0.224 2.216 0.141
C -0.218 -0.335 -1.457
C 0.848 0.019 -2.492
C 0.811 0.960 -3.410
H 1.796 -2.775 3.495
H -2.076 -0.739 2.901
H -0.960 0.657 2.634
H -1.663 -1.454 0.579
H -2.123 0.292 0.571
H 0.791 -1.014 0.310
H 1.575 1.409 -0.175
H 0.839 1.207 1.323
H -0.197 2.285 -0.964
H -0.708 -1.332 -1.641
H -1.148 0.431 -1.639
H 1.738 -0.637 -2.212
H -0.014 1.548 -3.550
H 1.761 1.072 -4.007